## Calculated conformers of CS[C@@]1(C)CCS[C@@H]([C@H](O)NO)N1 (gas phase, atoms numbered as in the SMILES, hydrogens last, from a machine-learned potential, ±0.4 kJ/mol)

conformer  shape                                                                                                                                                                                                                          ΔE (kJ/mol)
1          C1-S2-C3-C4 57°; S7-C8-C9-O10 168°; C8-C9-O10-H26 -30°; C8-C9-N11-O12 61°; C9-N11-O12-H28 -120°; S2 on C3 equatorial; C4 on C3 axial; C9 on C8 equatorial; hydrogen bond O10-H···N13 2.06 Å; hydrogen bond N13-H···O12 2.22 Å  0.00
2          C1-S2-C3-C4 56°; S7-C8-C9-O10 -176°; C8-C9-O10-H26 -44°; C8-C9-N11-O12 -168°; C9-N11-O12-H28 -100°; S2 on C3 equatorial; C4 on C3 axial; C9 on C8 equatorial; hydrogen bond O10-H···N13 2.25 Å                                 4.32
3          C1-S2-C3-C4 57°; S7-C8-C9-O10 62°; C8-C9-O10-H26 -179°; C8-C9-N11-O12 177°; C9-N11-O12-H28 122°; S2 on C3 equatorial; C4 on C3 axial; C9 on C8 equatorial                                                                      5.44
4          C1-S2-C3-C4 180°; S7-C8-C9-O10 -179°; C8-C9-O10-H26 -171°; C8-C9-N11-O12 169°; C9-N11-O12-H28 121°; S2 on C3 equatorial; C4 on C3 axial; C9 on C8 equatorial                                                                   9.13